Tautomers, calculated (isolated molecules, 298.15 K, ±0.4 kcal/mol)

| tautomer A | tautomer B | ΔH (A to B) (kcal/mol) | ΔG (A to B) (kcal/mol) |
| --- | --- | --- | --- |
| N#CC=C(O)OCC=O | N#CCC(=O)OCC=O | -17.6 | -17.9 |
| N#CC=C(O)OC=CO | N#CCC(=O)OCC=O | -23.8 | -23.7 |
| N#CCC(=O)OC=CO | N#CCC(=O)OCC=O | -6.5 | -6.2 |